Computed conformers (isolated molecules, atoms numbered as in the SMILES, hydrogens last, ±0.4 kJ/mol)

CC(C)[C@H]1CCC[C@](S)(OC(=O)N[C@@H]2CC[C@@H](NN)C2)[C@@H]1CCO

{"conformer": "1", "shape": "C1-C2-C4-C5 60°; C7-C8-S9-H39 -49°; C7-C8-O10-C11 63°; C8-O10-C11-O12 -3°; O10-C11-N13-C14 -173°; C2 on C4 equatorial; S9 on C8 equatorial; O10 on C8 axial; C22 on C21 equatorial", "energy_above_the_lowest_kj_per_mol": 0.00}
{"conformer": "2", "shape": "C1-C2-C4-C5 57°; C7-C8-S9-H39 -57°; C7-C8-O10-C11 70°; C8-O10-C11-O12 -22°; O10-C11-N13-C14 -170°", "energy_above_the_lowest_kj_per_mol": 18.35}
{"conformer": "3", "shape": "C1-C2-C4-C5 64°; C7-C8-S9-H39 -60°; C7-C8-O10-C11 61°; C8-O10-C11-O12 -2°; O10-C11-N13-C14 175°", "energy_above_the_lowest_kj_per_mol": 20.22}
{"conformer": "4", "shape": "C1-C2-C4-C5 167°; C7-C8-S9-H39 -54°; C7-C8-O10-C11 59°; C8-O10-C11-O12 2°; O10-C11-N13-C14 172°; C2 on C4 axial; S9 on C8 axial; O10 on C8 equatorial; C22 on C21 axial", "energy_above_the_lowest_kj_per_mol": 31.72}
{"conformer": "5", "shape": "C1-C2-C4-C5 -78°; C7-C8-S9-H39 -63°; C7-C8-O10-C11 59°; C8-O10-C11-O12 5°; O10-C11-N13-C14 -172°", "energy_above_the_lowest_kj_per_mol": 32.46}

CC(C)[C@H]1CCC[C@@](S)(OC(=O)N[C@H]2CC[C@H](NN)C2)[C@@H]1CCO

{"conformer": "1", "shape": "C1-C2-C4-C5 55°; C7-C8-S9-H39 47°; C7-C8-O10-C11 63°; C8-O10-C11-O12 1°; O10-C11-N13-C14 -169°; C2 on C4 equatorial; S9 on C8 axial; O10 on C8 equatorial; C22 on C21 equatorial", "energy_above_the_lowest_kj_per_mol": 0.00}
{"conformer": "2", "shape": "C1-C2-C4-C5 174°; C7-C8-S9-H39 180°; C7-C8-O10-C11 -175°; C8-O10-C11-O12 2°; O10-C11-N13-C14 -177°; C2 on C4 axial; S9 on C8 equatorial; O10 on C8 axial; C22 on C21 axial", "energy_above_the_lowest_kj_per_mol": 6.52}
{"conformer": "3", "shape": "C1-C2-C4-C5 54°; C7-C8-S9-H39 -13°; C7-C8-O10-C11 -172°; C8-O10-C11-O12 -1°; O10-C11-N13-C14 -173°; C2 on C4 axial; S9 on C8 equatorial; O10 on C8 axial; C22 on C21 axial", "energy_above_the_lowest_kj_per_mol": 9.78}
{"conformer": "4", "shape": "C1-C2-C4-C5 -50°; C7-C8-S9-H39 59°; C7-C8-O10-C11 -57°; C8-O10-C11-O12 -4°; O10-C11-N13-C14 170°", "energy_above_the_lowest_kj_per_mol": 11.17}
{"conformer": "5", "shape": "C1-C2-C4-C5 -54°; C7-C8-S9-H39 53°; C7-C8-O10-C11 -59°; C8-O10-C11-O12 0°; O10-C11-N13-C14 178°", "energy_above_the_lowest_kj_per_mol": 21.90}

CN(/C=C/[C@H]1CO1)Cc1ccc(N)cc1

{"conformer": "1", "shape": "C1-N2-C3-C4 7°; C3-C4-C5-C6 -65°; C1-N2-C8-C9 61°; N2-C8-C9-C10 -105°; C11-C12-N13-H28 27°", "energy_above_the_lowest_kj_per_mol": 0.00}
{"conformer": "2", "shape": "C1-N2-C3-C4 8°; C3-C4-C5-C6 -67°; C1-N2-C8-C9 -65°; N2-C8-C9-C10 -49°; C11-C12-N13-H28 27°", "energy_above_the_lowest_kj_per_mol": 0.74}
{"conformer": "3", "shape": "C1-N2-C3-C4 -7°; C3-C4-C5-C6 -77°; C1-N2-C8-C9 -60°; N2-C8-C9-C10 106°; C11-C12-N13-H28 -27°", "energy_above_the_lowest_kj_per_mol": 1.08}
{"conformer": "4", "shape": "C1-N2-C3-C4 -160°; C3-C4-C5-C6 160°; C1-N2-C8-C9 61°; N2-C8-C9-C10 -120°; C11-C12-N13-H28 -156°", "energy_above_the_lowest_kj_per_mol": 2.91}
{"conformer": "5", "shape": "C1-N2-C3-C4 -150°; C3-C4-C5-C6 -76°; C1-N2-C8-C9 -148°; N2-C8-C9-C10 27°; C11-C12-N13-H28 27°", "energy_above_the_lowest_kj_per_mol": 6.43}